Tautomeric equilibria (calculated, gas phase, 298.15 K, ±0.02 eV)

{"tautomer_a": "CCc1cc(C(C)C)ccn1", "tautomer_b": "CC=C1C=C(C(C)C)C=CN1", "delta_h_a_to_b_ev": 0.923, "delta_g_a_to_b_ev": 0.911}